Computed bonds broken and formed (gas phase, 298.15 K, bond dissociation enthalpies in kJ/mol, ±2 kJ/mol)

[N-]=[N+]=NCCCc1ccccc1 + hydrogen chloride (Cl) -> [N-]=[N+]=NCCCl + toluene (Cc1ccccc1); broken C-C in [N-]=[N+]=NCCCc1ccccc1 331.7, Cl-H in hydrogen chloride (Cl) 431.1; formed C-Cl in [N-]=[N+]=NCCCl 354.9, C-H in toluene (Cc1ccccc1) 374.7; ΔH 762.8 - 729.6 = 33.2 kJ/mol